Calculated reaction enthalpies from bond strengths (gas phase, 298.15 K, bond dissociation enthalpies in kJ/mol, from a machine-learned potential, ±1.8 kJ/mol)

O=C(O)NCCl + hydrogen peroxide (OO) -> OCCl + O=C(O)NO: ΔH -70.3 kJ/mol
  broken: C-N in O=C(O)NCCl 401.3, O-O in hydrogen peroxide (OO) 209.5
  formed: C-O in OCCl 395.7, N-O in O=C(O)NO 285.4

O=C(O)NCl + hydrogen fluoride (F) -> O=C(O)NF + hydrogen chloride (Cl): ΔH 110.4 kJ/mol
  broken: N-Cl in O=C(O)NCl 263.7, F-H in hydrogen fluoride (F) 570.3
  formed: N-F in O=C(O)NF 292.5, Cl-H in hydrogen chloride (Cl) 431.1